# Geometry (calculated, isolated molecules, Å, at the energy minimum)

19
C7H8O4
H 0.6039 1.7175 1.0899
C -2.1335 -1.8660 1.1814
O 2.7491 1.2513 -3.3763
H -2.5378 -2.6534 0.5617
O -0.5099 0.1362 2.7398
H -2.8320 -1.1251 1.5484
H 0.7956 2.5562 -1.4390
H -0.8232 -0.6914 3.1418
C 0.2916 0.7813 0.6496
C 1.6377 1.2646 -2.9068
H -0.1286 -2.0026 0.2864
C 0.5307 0.5544 -0.7704
H 0.7588 1.0233 -3.5227
O -1.1584 -2.2976 2.1416
C 1.3587 1.6176 -1.4703
C -0.2865 -0.1375 1.4486
H 2.2976 1.7813 -0.9419
C -0.7255 -1.4975 1.0281
O 0.1115 -0.4127 -1.3900

Structure: O=CCC(=O)/C=C(/O)[C@@H]1CO1

13
C4H5ClO3
C -1.4672 -0.4498 0.6342
Cl 2.9411 1.8889 -1.0246
O -1.0541 -0.5113 1.9833
C 1.8280 0.5533 -1.2100
O 1.9559 -0.2906 -2.0360
H -0.6358 -0.6365 -1.3664
H -2.1499 -1.2824 0.4820
H 0.2565 -1.4999 -0.1399
H -2.0133 0.4751 0.4327
H -0.5824 0.3044 2.1687
O 0.5647 1.4572 0.6069
C 0.6566 0.5705 -0.2023
C -0.3001 -0.5789 -0.3286

Structure: O=C(Cl)C(=O)CCO